## Fish cut from silicon carbide, C22H54Si18, heated, 1.5 ps at each temperature, computed

temperature (K)	bonds left from before heating	pieces	outcome
300	100%	1	holds its shape
700	100%	1	holds its shape
1100	100%	1	holds its shape
1600	100%	1	holds its shape
2200	100%	1	holds its shape

## Spiral cut from lithium fluoride, Li17F17

Root-mean-square spreads of the atoms along three axes (Å): as cut 3.2 × 2.8 × 2.4, relaxed 3.5 × 1.3 × 1.2

Energy released: 24.7 eV, ±2%

As cut (Å):
Li -5.88 0.05 1.93
F -5.89 1.95 1.97
Li -3.91 -3.94 3.91
Li -3.92 -1.94 1.97
F -3.90 -1.95 3.90
F -3.91 -0.00 1.94
Li -3.95 1.98 1.94
F -3.92 3.91 1.98
Li -3.91 3.95 7.82
F -1.95 -3.94 3.89
F -1.95 3.88 0.00
Li -1.96 3.93 1.98
F -1.96 3.91 7.84
Li 0.04 -3.93 3.91
Li -0.00 3.90 -0.02
F 0.01 3.94 1.98
F -0.00 3.92 5.89
Li 0.01 3.93 7.82
F 1.95 -3.90 3.96
Li 1.95 -3.92 5.88
Li 1.98 -1.98 3.95
F 1.98 -2.00 5.87
F 1.96 -0.03 0.01
Li 1.95 -0.03 5.86
Li 1.95 1.95 -0.02
F 1.98 1.96 5.89
F 1.97 3.89 -0.02
Li 1.98 3.88 5.88
F 3.90 -1.97 3.88
Li 3.92 -1.97 5.90
Li 3.95 0.01 -0.02
F 3.90 -0.03 5.87
F 3.90 1.96 0.01
Li 3.93 1.99 5.86

Relaxed (Å):
Li -6.45 2.31 3.17
F -6.05 3.89 2.84
Li -0.86 -0.08 1.64
Li -3.62 1.14 3.49
F -2.06 0.43 2.88
F -5.36 1.31 4.08
Li -4.46 4.01 3.54
F -4.05 3.71 5.29
Li -4.54 2.02 5.55
F -0.22 -1.56 1.16
F -3.08 2.91 2.96
Li -2.44 3.03 4.80
F -2.92 1.25 5.30
Li 0.87 -2.08 2.34
Li -1.43 2.22 2.56
F -0.78 2.52 4.27
F 0.49 0.08 4.70
Li -1.30 0.68 4.64
F 1.15 -2.90 3.90
Li 1.11 -1.58 5.10
Li 2.90 -2.49 3.73
F 2.94 -1.36 5.29
F 2.31 -0.89 2.63
Li 2.64 0.18 4.27
Li 2.03 0.81 1.75
F 2.44 1.83 3.46
F 0.21 1.41 1.90
Li 0.71 1.74 3.73
F 4.60 -2.23 3.26
Li 4.70 -1.21 4.72
Li 4.18 -0.70 2.28
F 4.59 0.37 3.94
F 3.85 0.86 1.35
Li 4.12 1.73 2.87